Conformers (computed, gas phase, atoms numbered as in the SMILES, hydrogens last, ±0.1 kcal/mol)

**CC(=O)CC[P@H]C=O**

conformer: shape | energy above the lowest (kcal/mol)
1: C1-C2-C4-C5 -177°; C2-C4-C5-P6 71°; C4-C5-P6-C7 63°; C5-P6-C7-O8 25° | 0.00
2: C1-C2-C4-C5 173°; C2-C4-C5-P6 179°; C4-C5-P6-C7 56°; C5-P6-C7-O8 28° | 0.70
3: C1-C2-C4-C5 -174°; C2-C4-C5-P6 -175°; C4-C5-P6-C7 -82°; C5-P6-C7-O8 27° | 0.72
4: C1-C2-C4-C5 167°; C2-C4-C5-P6 -71°; C4-C5-P6-C7 -89°; C5-P6-C7-O8 27° | 0.91
5: C1-C2-C4-C5 91°; C2-C4-C5-P6 -176°; C4-C5-P6-C7 61°; C5-P6-C7-O8 28° | 1.57

17
CC(=O)CC[P@H]C=O conformer 1, 0.00 kcal/mol
C -1.393 -2.035 -0.799
C -1.197 -0.563 -0.544
O -2.101 0.148 -0.164
C 0.192 -0.019 -0.799
C 0.338 1.450 -0.444
P 0.327 1.866 1.347
C 1.843 0.965 1.874
O 2.770 0.696 1.142
H -0.741 -2.612 -0.142
H -2.429 -2.306 -0.623
H -1.113 -2.278 -1.823
H 0.920 -0.632 -0.263
H 0.405 -0.178 -1.862
H 1.292 1.829 -0.812
H -0.454 2.033 -0.912
H -0.558 0.901 1.868
H 1.898 0.733 2.955

17
CC(=O)CC[P@H]C=O conformer 2, 0.70 kcal/mol
C 1.611 -2.095 0.804
C 1.093 -0.715 1.113
O 1.247 -0.197 2.197
C 0.360 -0.010 -0.012
C -0.279 1.293 0.430
P -1.161 2.244 -0.868
C -2.364 0.979 -1.456
O -2.789 0.075 -0.773
H 0.767 -2.765 0.635
H 2.208 -2.462 1.632
H 2.202 -2.085 -0.111
H 1.082 0.160 -0.816
H -0.388 -0.696 -0.414
H 0.465 1.955 0.872
H -1.014 1.103 1.214
H -0.288 2.075 -1.966
H -2.751 1.140 -2.481

17
CC(=O)CC[P@H]C=O conformer 3, 0.72 kcal/mol
C -1.905 1.983 -0.923
C -1.611 0.667 -0.251
O -2.467 -0.171 -0.074
C -0.180 0.455 0.199
C 0.060 -0.948 0.737
P 1.765 -1.105 1.405
C 2.693 -1.416 -0.157
O 2.331 -1.038 -1.248
H -1.299 2.080 -1.824
H -2.958 2.042 -1.178
H -1.635 2.808 -0.264
H 0.042 1.212 0.958
H 0.483 0.665 -0.642
H -0.636 -1.158 1.549
H -0.117 -1.683 -0.046
H 1.769 -2.463 1.794
H 3.666 -1.929 -0.034

17
CC(=O)CC[P@H]C=O conformer 4, 0.91 kcal/mol
C 0.370 -0.157 2.743
C 0.817 -0.435 1.333
O 1.986 -0.432 1.017
C -0.277 -0.727 0.326
C 0.210 -0.684 -1.115
P 0.571 1.048 -1.631
C -1.099 1.521 -2.250
O -2.132 1.027 -1.856
H -0.400 -0.863 3.054
H 1.218 -0.199 3.418
H -0.072 0.840 2.780
H -0.659 -1.724 0.565
H -1.116 -0.047 0.486
H 1.139 -1.246 -1.203
H -0.538 -1.115 -1.777
H 1.101 0.830 -2.920
H -1.119 2.361 -2.971

**CC(=O)CC[P@H]CC(=O)O**

1: C1-C2-C4-C5 -165°; C2-C4-C5-P6 67°; C4-C5-P6-C7 44°; C5-P6-C7-C8 66°; P6-C7-C8-O9 -88° | 0.00
2: C1-C2-C4-C5 176°; C2-C4-C5-P6 -64°; C4-C5-P6-C7 -162°; C5-P6-C7-C8 79°; P6-C7-C8-O9 -82° | 0.05
3: C1-C2-C4-C5 -79°; C2-C4-C5-P6 -153°; C4-C5-P6-C7 79°; C5-P6-C7-C8 -40°; P6-C7-C8-O9 -86°; hydrogen bond O10-H···O3 2.19 Å | 0.29
4: C1-C2-C4-C5 -93°; C2-C4-C5-P6 -177°; C4-C5-P6-C7 -72°; C5-P6-C7-C8 -49°; P6-C7-C8-O9 -81° | 0.41
5: C1-C2-C4-C5 -176°; C2-C4-C5-P6 -180°; C4-C5-P6-C7 169°; C5-P6-C7-C8 79°; P6-C7-C8-O9 -17° | 1.05

**CC(=O)CC[P@H]CF**

1: C1-C2-C4-C5 167°; C2-C4-C5-P6 -81°; C4-C5-P6-C7 42°; C5-P6-C7-F8 -59° | 0.00
2: C1-C2-C4-C5 -158°; C2-C4-C5-P6 64°; C4-C5-P6-C7 47°; C5-P6-C7-F8 -61° | 1.20
3: C1-C2-C4-C5 -179°; C2-C4-C5-P6 -174°; C4-C5-P6-C7 -74°; C5-P6-C7-F8 -45° | 1.68
4: C1-C2-C4-C5 176°; C2-C4-C5-P6 174°; C4-C5-P6-C7 167°; C5-P6-C7-F8 -50° | 1.69
5: C1-C2-C4-C5 -179°; C2-C4-C5-P6 176°; C4-C5-P6-C7 60°; C5-P6-C7-F8 -56° | 1.72

18
CC(=O)CC[P@H]CF conformer 1, 0.00 kcal/mol
C -2.267 0.853 0.094
C -1.046 0.202 0.681
O -0.500 0.632 1.673
C -0.547 -1.043 -0.026
C 0.845 -1.469 0.418
P 2.311 -0.609 -0.299
C 1.828 1.165 -0.323
F 0.673 1.434 -1.066
H -3.047 0.113 -0.088
H -1.996 1.290 -0.867
H -2.633 1.629 0.759
H -1.272 -1.830 0.207
H -0.604 -0.883 -1.104
H 0.922 -1.372 1.501
H 1.007 -2.523 0.184
H 2.031 -0.837 -1.665
H 2.639 1.737 -0.773
H 1.655 1.512 0.695

18
CC(=O)CC[P@H]CF conformer 2, 1.20 kcal/mol
C -1.450 -1.092 -1.694
C -0.696 0.151 -1.313
O -1.186 1.256 -1.390
C 0.726 -0.051 -0.830
C 1.249 1.106 0.009
P 0.442 1.473 1.628
C 0.327 -0.186 2.413
F -0.437 -1.121 1.704
H -0.838 -1.733 -2.328
H -2.376 -0.833 -2.197
H -1.668 -1.651 -0.782
H 0.792 -1.000 -0.302
H 1.338 -0.157 -1.733
H 2.309 0.958 0.226
H 1.175 2.034 -0.560
H -0.902 1.528 1.212
H -0.132 -0.077 3.395
H 1.326 -0.605 2.540

18
CC(=O)CC[P@H]CF conformer 3, 1.68 kcal/mol
C 2.344 -1.893 0.417
C 0.910 -1.682 0.007
O 0.137 -2.604 -0.117
C 0.489 -0.249 -0.260
C -0.974 -0.128 -0.648
P -1.410 1.590 -1.150
C -1.431 2.425 0.490
F -2.089 1.704 1.482
H 3.008 -1.567 -0.384
H 2.514 -2.944 0.629
H 2.579 -1.293 1.296
H 0.713 0.335 0.638
H 1.143 0.149 -1.043
H -1.177 -0.773 -1.503
H -1.610 -0.468 0.167
H -2.806 1.411 -1.238
H -1.929 3.389 0.386
H -0.410 2.598 0.831

18
CC(=O)CC[P@H]CF conformer 4, 1.69 kcal/mol
C -0.159 -2.869 -1.605
C -0.575 -1.471 -1.226
O -1.433 -0.870 -1.832
C 0.134 -0.860 -0.033
C -0.278 0.578 0.229
P 0.462 1.206 1.795
C 0.138 3.005 1.592
F 0.548 3.511 0.363
H -0.332 -3.546 -0.769
H -0.723 -3.200 -2.471
H 0.909 -2.895 -1.824
H 1.212 -0.938 -0.202
H -0.073 -1.498 0.833
H -0.005 1.211 -0.613
H -1.363 0.631 0.332
H 1.809 1.258 1.370
H -0.933 3.191 1.687
H 0.661 3.557 2.373